# Calculated electron affinities of radicals (gas phase, 298.15 K, ±0.5 kcal/mol)

radical	anion	electron affinity (kcal/mol)
C=CC[N]C(=O)NCOC	C=CC[N-]C(=O)NCOC	63.2
C=CCNC(=O)[N]COC	C=CCNC(=O)[N-]COC	62.9
C=CC[N]C(=O)NCOC(C)=O	C=CC[N-]C(=O)NCOC(C)=O	65.6
C=CCNC(=O)[N]COC(C)=O	C=CCNC(=O)[N-]COC(C)=O	67.2
[CH2]C(=O)OCNC(=O)NCC=C	C=CCNC(=O)NCOC([CH2-])=O	51.7
C=CC[N]C(=O)NCS(C)(=O)=O	C=CC[N-]C(=O)NCS(C)(=O)=O	74.8
C=CCNC(=O)[N]CS(C)(=O)=O	C=CCNC(=O)[N-]CS(C)(=O)=O	77.8
C=CCNC(=O)N[CH]S(C)(=O)=O	C=CCNC(=O)N[CH-]S(C)(=O)=O	53.5
[CH2]S(=O)(=O)CNC(=O)NCC=C	C=CCNC(=O)NCS([CH2-])(=O)=O	56.4
C=CC[N]C(=O)NC[N+](=O)[O-]	C=CC[N-]C(=O)NC[N+](=O)[O-]	72.6
C=CCNC(=O)[N]C[N+](=O)[O-]	C=CCNC(=O)[N-]C[N+](=O)[O-]	78.4
[CH2]C(=O)CNC(=O)NCBr	[CH2-]C(=O)CNC(=O)NCBr	58.7
CC(=O)[CH]NC(=O)NCBr	CC(=O)[CH-]NC(=O)NCBr	53.3
CC(=O)C[N]C(=O)NCBr	CC(=O)C[N-]C(=O)NCBr	81.3
[CH2]C(=O)CNC(=O)NCC(C)(C)C	[CH2-]C(=O)CNC(=O)NCC(C)(C)C	53.8
CC(=O)[CH]NC(=O)NCC(C)(C)C	CC(=O)[CH-]NC(=O)NCC(C)(C)C	45.4
CC(=O)C[N]C(=O)NCC(C)(C)C	CC(=O)C[N-]C(=O)NCC(C)(C)C	65.6
CC(=O)CNC(=O)[N]CC(C)(C)C	CC(=O)CNC(=O)[N-]CC(C)(C)C	63.1
[CH2]C(=O)CNC(=O)NCC(F)(F)F	[CH2-]C(=O)CNC(=O)NCC(F)(F)F	62.9
CC(=O)[CH]NC(=O)NCC(F)(F)F	CC(=O)[CH-]NC(=O)NCC(F)(F)F	50.3
CC(=O)C[N]C(=O)NCC(F)(F)F	CC(=O)C[N-]C(=O)NCC(F)(F)F	74.0
CC(=O)CNC(=O)[N]CC(F)(F)F	CC(=O)CNC(=O)[N-]CC(F)(F)F	73.5
[CH2]C(=O)CNC(=O)NCC1CC1	[CH2-]C(=O)CNC(=O)NCC1CC1	58.9
CC(=O)[CH]NC(=O)NCC1CC1	CC(=O)[CH-]NC(=O)NCC1CC1	39.9
CC(=O)C[N]C(=O)NCC1CC1	CC(=O)C[N-]C(=O)NCC1CC1	65.3
CC(=O)CNC(=O)[N]CC1CC1	CC(=O)CNC(=O)[N-]CC1CC1	62.6
[CH2]C(=O)CNC(=O)NCC=O	[CH2-]C(=O)CNC(=O)NCC=O	63.0
CC(=O)[CH]NC(=O)NCC=O	CC(=O)[CH-]NC(=O)NCC=O	49.8
CC(=O)C[N]C(=O)NCC=O	CC(=O)C[N-]C(=O)NCC=O	68.7
CC(=O)CNC(=O)[N]CC=O	CC(=O)CNC(=O)[N-]CC=O	71.8
CC(=O)CNC(=O)N[CH]C=O	CC(=O)CNC(=O)N[CH-]C=O	41.7
[CH2]C(=O)CNC(=O)NCCN	[CH2-]C(=O)CNC(=O)NCCN	58.5
CC(=O)[CH]NC(=O)NCCN	CC(=O)[CH-]NC(=O)NCCN	46.5
CC(=O)C[N]C(=O)NCCN	CC(=O)C[N-]C(=O)NCCN	67.3
CC(=O)CNC(=O)[N]CCN	CC(=O)CNC(=O)[N-]CCN	65.4
CC(=O)CNC(=O)NCC[NH]	CC(=O)CNC(=O)NCC[NH-]	38.0
[CH2]C(=O)CNC(=O)NCN(C)C	[CH2-]C(=O)CNC(=O)NCN(C)C	56.8
CC(=O)[CH]NC(=O)NCN(C)C	CC(=O)[CH-]NC(=O)NCN(C)C	43.0
CC(=O)C[N]C(=O)NCN(C)C	CC(=O)C[N-]C(=O)NCN(C)C	68.0
CC(=O)CNC(=O)[N]CN(C)C	CC(=O)CNC(=O)[N-]CN(C)C	66.3
[CH2]C(=O)CNC(=O)NCNC(C)=O	[CH2-]C(=O)CNC(=O)NCNC(C)=O	59.2
CC(=O)[CH]NC(=O)NCNC(C)=O	CC(=O)[CH-]NC(=O)NCNC(C)=O	44.3
CC(=O)C[N]C(=O)NCNC(C)=O	CC(=O)C[N-]C(=O)NCNC(C)=O	72.2
CC(=O)CNC(=O)[N]CNC(C)=O	CC(=O)CNC(=O)[N-]CNC(C)=O	71.6
CC(=O)CNC(=O)NC[N]C(C)=O	CC(=O)CNC(=O)NC[N-]C(C)=O	75.5
[CH2]C(=O)NCNC(=O)NCC(C)=O	[CH2-]C(=O)NCNC(=O)NCC(C)=O	43.0